Electron affinities of radicals, calculated (isolated molecules, 298.15 K, ±0.7 kcal/mol):

radical,anion,electron affinity (kcal/mol)
COc1oc(C#N)c([N]O)c1C(=O)NNC(=O)CF,COc1oc(C#N)c([N-]O)c1C(=O)NNC(=O)CF,50.5
COc1oc(C#N)c(NO)c1C(=O)NNC(=O)[CH]F,COc1oc(C#N)c(NO)c1C(=O)NNC(=O)[CH-]F,54.5
COc1ncc([NH])nn1,COc1ncc([NH-])nn1,55.2
CCCNC(=O)[CH]C=O,CCCNC(=O)[CH-]C=O,66.1
CCC[N]C(=O)CC=O,CCC[N-]C(=O)CC=O,71.8
COc1oc(C#N)c(NO)c1C(=O)N[N]C(=O)CF,COc1oc(C#N)c(NO)c1C(=O)N[N-]C(=O)CF,76.6
COc1oc(C#N)c(NO)c1C(=O)[N]NC(=O)CF,COc1oc(C#N)c(NO)c1C(=O)[N-]NC(=O)CF,76.9